**Proton affinities, calculated (isolated molecules, 298.15 K, ±0.5 kcal/mol)**

**C#Cc1cccc(C=C)n1**

ion formed: atom | proton affinity (kcal/mol)
C#Cc1cccc(C=C)[nH+]1: N | 225.4

**C#Cc1cccc(C=O)n1**

C#Cc1cccc(C=O)[nH+]1: N | 218.5
C#Cc1cccc(C=[OH+])n1: O | 200.6

**C#Cc1cccc(CO)n1**

C#Cc1cccc(CO)[nH+]1: N | 227.5

**C#Cc1cccc(N(C)C)n1**

C#Cc1cccc(N(C)C)[nH+]1: N | 232.8
C#Cc1cccc([NH+](C)C)n1: N | 222.1

**C#Cc1cccc(NC(C)=O)n1**

C#Cc1cccc(NC(C)=O)[nH+]1: N | 229.0
C#Cc1cccc(NC(C)=[OH+])n1: O | 222.9

**C#Cc1cccc(O)n1**

C#Cc1cccc(O)[nH+]1: N | 218.5
C#Cc1cccc([OH2+])n1: O | 175.2

**C#Cc1cccc(OC(C)=O)n1**

C#Cc1cccc(OC(C)=O)[nH+]1: N | 225.1

**C#Cc1cccc(S)n1**

C#Cc1cccc(S)[nH+]1: N | 220.4
C#Cc1cccc([SH2+])n1: S | 186.3